Conformers of O=[N+]([O-])[C@H]1CC[C@@H]2CC[C@](Cl)(/N=C\[C@@H]3CCNC3)[C@H]21, calculated (isolated molecules, atoms numbered as in the SMILES, hydrogens last, ±0.1 kcal/mol):

| conformer | shape | energy above the lowest (kcal/mol) |
| --- | --- | --- |
| 1 | O1-N2-C4-C5 -42°; C9-C10-N12-C13 161°; N12-C13-C14-C15 -120° | 0.00 |
| 2 | O1-N2-C4-C5 137°; C9-C10-N12-C13 162°; N12-C13-C14-C15 -108° | 0.29 |
| 3 | O1-N2-C4-C5 -38°; C9-C10-N12-C13 67°; N12-C13-C14-C15 -133° | 0.50 |
| 4 | O1-N2-C4-C5 -38°; C9-C10-N12-C13 64°; N12-C13-C14-C15 -124° | 0.53 |